Bonds broken and formed, computed (gas phase, 298.15 K, bond dissociation enthalpies in kcal/mol, from a machine-learned potential, ±0.6 kcal/mol)

C=CCSC=Cc1ccccc1 + water (O) → OC=Cc1ccccc1 + C=CCS
Broken: C-S in C=CCSC=Cc1ccccc1 87.3, O-H in water (O) 118.6
Formed: C-O in OC=Cc1ccccc1 109.3, S-H in C=CCS 87.7
ΔH = 205.9 - 197.0 = 8.9 kcal/mol